## Calculated electron affinities of radicals (isolated molecules, 298.15 K, machine-learned potential, ±1.9 kJ/mol)

radical,anion,electron affinity (kJ/mol)
[C]#CCC(C)(C)CN,[C-]#CCC(C)(C)CN,298
C#CCC(C)(C)C[NH],C#CCC(C)(C)C[NH-],99